# Bond dissociation enthalpy by substituent, calculated (gas phase, 298.15 K, from a machine-learned potential, ±0.5 kcal/mol)

substituent,molecule,product,bond dissociation enthalpy (kcal/mol)
H,CNS(=O)(=O)CCl,CNS(=O)(=O)[CH]Cl + [H],97.7
methyl,CCNS(=O)(=O)CCl,CCNS(=O)(=O)[CH]Cl + [H],97.8
methylthio,CSCNS(=O)(=O)CCl,CSCNS(=O)(=O)[CH]Cl + [H],97.7
hydroxymethyl,O=S(=O)(CCl)NCCO,O=S(=O)([CH]Cl)NCCO + [H],98.3
carboxy,O=C(O)CNS(=O)(=O)CCl,O=C(O)CNS(=O)(=O)[CH]Cl + [H],97.5

substituent,molecule,product,bond dissociation enthalpy (kcal/mol)
acetamido,CC(=O)CCCCNC(C)=O,[CH2]CCC(C)=O + [CH2]NC(C)=O,84.9
chloro,CC(=O)CCCCCl,[CH2]CCC(C)=O + [CH2]Cl,88.7
acetyl,CC(=O)CCCCC(C)=O,[CH2]C(C)=O + [CH2]CCC(C)=O,86.5
amino,CC(=O)CCCCN,[CH2]CCC(C)=O + [CH2]N,82.4
cyanomethyl,CC(=O)CCCCCC#N,[CH2]CCC(C)=O + [CH2]CC#N,90.9

substituent,molecule,product,bond dissociation enthalpy (kcal/mol)
ethynyl,C#Cc1cccc2ccc(-c3ccccc3)cc12,C#Cc1cccc2c[c]c(-c3ccccc3)cc12 + [H],112.5
cyano,N#Cc1cccc2ccc(-c3ccccc3)cc12,N#Cc1cccc2c[c]c(-c3ccccc3)cc12 + [H],112.7
methoxy,COc1cccc2ccc(-c3ccccc3)cc12,COc1cccc2c[c]c(-c3ccccc3)cc12 + [H],112.4
mercapto,Sc1cccc2ccc(-c3ccccc3)cc12,Sc1cccc2c[c]c(-c3ccccc3)cc12 + [H],112.6
formyl,O=Cc1cccc2ccc(-c3ccccc3)cc12,O=Cc1cccc2c[c]c(-c3ccccc3)cc12 + [H],112.4